Calculated bond strengths of CCC(=C=O)CCCO (gas phase, 298.15 K, ±0.5 kcal/mol)

bond	radicals formed	bond dissociation enthalpy (kcal/mol)
C-C	[CH3] (methyl radical) + [CH2]C(=C=O)CCCO	77.4
C-C	[CH2]C(=C=O)CC + [CH2]CO	78.3
C-C	[CH2]CC(=C=O)CC + [CH2]O	87.2
C-H	C[CH]C(=C=O)CCCO + [H] (hydrogen atom)	87.4
C-C	[CH2]C (ethyl radical) + O=C=[C]CCCO	88.2
C-H	CCC(=C=O)[CH]CCO + [H] (hydrogen atom)	88.6
C-C	CC[C]=C=O + [CH2]CCO	89.7
C-O	[CH2]CCC(=C=O)CC + [OH] (hydroxyl radical)	94.4
C-H	CCC(=C=O)CC[CH]O + [H] (hydrogen atom)	95.4
C-H	CCC(=C=O)C[CH]CO + [H] (hydrogen atom)	100.2
C-H	[CH2]CC(=C=O)CCCO + [H] (hydrogen atom)	101.5
O-H	CCC(=C=O)CCC[O] + [H] (hydrogen atom)	105.2